# Reaction thermochemistry, calculated (gas phase, 298.15 K, ±3 kJ/mol)

reaction	reaction enthalpy (kJ/mol)
CSC(C)(C)CNC(C)=O + O ⇌ CC(=O)O + CSC(C)(C)CN	28